**Bonds broken and formed, calculated (isolated molecules, 298.15 K, bond dissociation enthalpies in kcal/mol, ±0.4 kcal/mol)**

CCC(Br)SC + O → CCC(O)Br + CS
Broken: C-S in CCC(Br)SC 72.0, O-H in O 118.6
Formed: C-O in CCC(O)Br 96.9, S-H in CS 86.1
ΔH = 190.6 - 183.0 = 7.6 kcal/mol